Enthalpies of isomers (calculated, gas phase, 298.15 K, ±1 kJ/mol)

C3H3FN2S:

isomer: relative enthalpy (kJ/mol)
FCc1csnn1: 102.5
Cc1nnc(F)s1: 79.3
Nc1ncc(F)s1: 37.8
Nc1csc(F)n1: 12.5
Nc1nc(F)cs1: 0.0

C6H9FO3:

CC(=O)O[C@@H](CF)[C@@H]1CO1: 2.5
CC(=O)O[C@@H](CF)[C@H]1CO1: 0.0

C8H13FO:

CC(C)CC(=O)/C=C\CF: 2.0
CC(C)CC(=O)/C=C/CF: 0.0

C12H13N5O6:

COC(=O)C[C@@](N)(C=O)c1cc2nonc2c([C@@H](O)C(N)=O)n1: 4.4
COC(=O)C[C@@](N)(C=O)c1cc2nonc2c([C@H](O)C(N)=O)n1: 0.0

C9H12OS:

C#CC[C@@H](C=C)S/C=C/CO: 5.7
C#CC[C@@H](C=C)S/C=C\CO: 0.0

C12H14O3S:

COc1ccc(/C=C\C(=O)OCSC)cc1: 17.8
COc1ccc(/C=C/C(=O)OCSC)cc1: 0.0